One bond to hydrogen stretched or pressed: computed positions (Å) and forces (eV/Å, ±0.009); atoms in the order of the SMILES, hydrogens last

molecule	bond	relaxed length (Å)	length (Å)	force on H, away from its neighbour (eV/Å)	energy above the relaxed shape (eV)
C=C[C@H](S)OC(=O)C[C@@H]1CO1	S4–H16	1.34	1.60	-3.59	0.61
C=CC/C=N/C(=O)CCCO	C3–H15	1.09	0.97	6.11	0.35
O=CC1=C[C@H](S)C1	C4–H9	1.08	1.30	-4.20	0.56
Nc1ccc([C@H]2O[C@@H]2c2ccncc2)cc1	C4–H20	1.08	1.30	-4.19	0.55

## C=C[C@H](S)OC(=O)C[C@@H]1CO1

atom x y z Fx Fy Fz
C1 -0.82 0.63 -3.35 0.00 -0.03 0.02
C2 -0.74 -0.67 -3.07 -0.05 0.01 -0.01
C3 -0.62 -1.24 -1.70 0.05 -0.07 0.07
S4 -2.08 -2.26 -1.36 1.40 -1.82 2.60
O5 -0.48 -0.16 -0.76 0.01 0.00 0.02
C6 -0.03 -0.51 0.45 0.02 -0.01 -0.01
O7 0.28 -1.63 0.76 0.03 0.03 0.02
C8 -0.01 0.68 1.38 -0.02 -0.03 0.01
C9 0.96 0.49 2.51 -0.01 -0.03 0.01
C10 1.60 1.64 3.13 0.01 0.01 0.01
O11 2.32 0.81 2.21 0.01 0.00 -0.01
H12 -0.92 0.95 -4.38 0.00 0.01 -0.01
H13 -0.79 1.38 -2.58 -0.01 0.00 0.00
H14 -0.78 -1.42 -3.86 0.01 0.00 0.00
H15 0.26 -1.88 -1.61 0.00 0.02 0.00
H16 -1.42 -3.08 -0.15 -1.46 1.87 -2.70
H17 0.24 1.57 0.81 0.00 0.01 -0.01
H18 -1.02 0.80 1.76 0.00 0.00 0.00
H19 0.84 -0.42 3.08 0.00 0.02 -0.01
H20 1.94 1.57 4.16 0.00 0.00 0.00
H21 1.38 2.63 2.77 0.00 0.00 0.00

## C=CC/C=N/C(=O)CCCO

atom x y z Fx Fy Fz
C1 0.07 -1.60 -4.04 0.03 0.01 0.05
C2 0.91 -1.17 -3.10 -0.14 0.02 -0.08
C3 1.11 -1.86 -1.79 -5.30 2.18 -0.25
C4 0.96 -0.97 -0.60 -0.13 0.07 0.01
N5 0.67 0.26 -0.70 -0.02 0.02 0.02
C6 0.60 1.02 0.47 0.01 -0.01 -0.01
O7 1.58 1.25 1.15 0.03 0.01 0.02
C8 -0.76 1.62 0.74 -0.01 0.02 -0.02
C9 -0.99 1.90 2.21 -0.01 0.01 0.00
C10 -1.25 0.63 3.00 0.01 -0.03 0.01
O11 -0.26 -0.37 2.77 -0.02 0.01 0.00
H12 -0.53 -2.49 -3.89 0.00 0.02 0.00
H13 -0.04 -1.08 -4.98 0.00 0.00 -0.01
H14 1.49 -0.27 -3.27 0.00 0.00 0.00
H15 2.00 -2.23 -1.74 5.63 -2.37 0.27
H16 0.43 -2.70 -1.69 -0.11 0.05 0.00
H17 1.11 -1.43 0.38 0.01 0.00 0.00
H18 -1.52 0.95 0.33 -0.01 -0.01 0.00
H19 -0.81 2.54 0.15 0.00 -0.01 0.01
H20 -0.12 2.42 2.61 0.01 0.00 0.01
H21 -1.85 2.56 2.34 0.00 0.00 0.00
H22 -2.19 0.18 2.69 0.01 0.01 0.00
H23 -1.32 0.86 4.07 0.00 0.00 -0.01
H24 0.60 0.04 2.88 0.01 0.01 0.01

## O=CC1=C[C@H](S)C1

atom x y z Fx Fy Fz
O1 -1.32 -1.60 -2.21 0.01 0.00 0.00
C2 -1.59 -0.99 -1.20 -0.01 0.01 -0.01
C3 -0.58 -0.43 -0.31 -0.23 -0.04 -0.04
C4 -0.66 0.24 0.86 -2.88 1.24 2.21
C5 0.83 0.34 1.01 0.07 0.12 0.16
S6 1.56 1.99 1.16 0.00 -0.02 -0.01
C7 0.93 -0.41 -0.36 -0.07 0.06 0.06
H8 -2.64 -0.83 -0.89 0.01 0.01 0.01
H9 -1.64 0.66 1.60 3.15 -1.37 -2.41
H10 1.24 -0.22 1.85 0.00 0.00 0.00
H11 0.93 2.50 0.09 0.00 0.00 0.01
H12 1.36 0.19 -1.15 -0.01 0.01 0.01
H13 1.42 -1.38 -0.33 -0.02 0.00 0.02

## Nc1ccc([C@H]2O[C@@H]2c2ccncc2)cc1

atom x y z Fx Fy Fz
N1 -3.01 0.33 -4.39 0.02 0.01 -0.01
C2 -2.19 0.02 -3.31 0.01 -0.02 0.05
C3 -0.83 0.32 -3.35 0.18 0.06 -0.07
C4 -0.02 0.06 -2.25 3.63 0.76 -0.19
C5 -0.55 -0.49 -1.09 0.29 0.06 -0.01
C6 0.30 -0.75 0.10 0.02 -0.03 0.02
O7 1.70 -0.86 -0.11 -0.01 0.00 0.05
C8 1.23 0.26 0.63 0.01 -0.02 0.01
C9 1.57 0.31 2.07 0.00 0.00 -0.02
C10 2.01 -0.83 2.75 0.01 -0.02 0.02
C11 2.28 -0.73 4.11 -0.01 0.00 0.00
N12 2.14 0.40 4.82 0.00 0.00 0.00
C13 1.73 1.48 4.15 0.00 -0.01 -0.01
C14 1.44 1.49 2.80 0.00 0.01 0.02
C15 -1.91 -0.79 -1.06 -0.03 -0.01 -0.01
C16 -2.72 -0.54 -2.15 -0.05 0.00 -0.04
H17 -3.85 -0.23 -4.45 0.00 0.00 0.00
H18 -2.54 0.37 -5.28 -0.01 0.00 0.01
H19 -0.40 0.74 -4.25 -0.02 0.00 0.01
H20 1.25 0.32 -2.31 -4.10 -0.84 0.21
H21 -0.10 -1.46 0.82 0.00 0.01 -0.01
H22 1.28 1.21 0.10 0.00 0.01 -0.01
H23 2.15 -1.76 2.22 0.00 0.01 0.00
H24 2.62 -1.60 4.65 0.00 0.00 0.00
H25 1.63 2.38 4.74 0.00 0.01 0.01
H26 1.11 2.40 2.32 0.00 0.00 -0.01
H27 -2.34 -1.24 -0.17 0.02 0.01 -0.01
H28 -3.78 -0.77 -2.10 0.03 0.00 0.01